Calculated positions (Å), relaxed molecules. Atoms in no particular order

22
C10H11Cl
C -0.293 1.398 1.858
H 0.435 -2.403 -3.236
C 0.441 -2.155 -0.631
Cl 2.241 -3.906 -3.408
C -0.586 2.706 1.393
C 0.436 -2.085 0.814
H 0.837 -4.219 -0.770
H -0.245 1.254 2.932
H -1.039 5.260 -0.510
H 0.243 -1.070 2.633
H -0.459 5.903 1.026
C -0.078 0.344 1.043
H -2.156 5.463 0.840
C 0.639 -3.370 -2.787
C -0.836 3.832 1.024
H -0.128 0.499 -0.026
C 0.648 -3.296 -1.306
C 0.211 -0.976 1.553
C -1.138 5.184 0.571
H 0.634 -3.013 1.337
H -0.074 -4.102 -3.158
H 0.271 -1.245 -1.195

Bonds of each atom but hydrogen, with their lengths:
C1: C5 1.419, H8 1.085, C12 1.350
C3: C6 1.447, C17 1.342, H22 1.084
Cl4: C14 1.800
C5: C1 1.419, C15 1.211
C6: C3 1.447, C18 1.352, H20 1.083
C12: C1 1.350, H16 1.081, C18 1.444
C14: H2 1.085, Cl4 1.800, C17 1.483, H21 1.087
C15: C5 1.211, C19 1.458
C17: C3 1.342, H7 1.084, C14 1.483
C18: C6 1.352, H10 1.085, C12 1.444
C19: H9 1.088, H11 1.089, H13 1.089, C15 1.458

Double bonds: C1=C12, C3=C17, C6=C18
Triple bond: C5#C15

SMILES: CC#C/C=C/C=C\C=C\CCl

Atoms in the order of the SMILES: C19, C15, C5, C1, C12, C18, C6, C3, C17, C14, Cl4

27
C11H13ClS2
S 2.007 -0.703 -1.401
C -1.438 2.269 -0.536
H -3.634 -0.252 -1.110
S 0.981 -2.182 -0.473
H 1.960 1.038 2.740
C -0.420 0.545 -1.899
C -1.613 -0.174 -1.854
C 0.782 -0.025 -2.579
C -2.612 1.526 -0.494
H 1.342 0.743 -3.116
C -0.348 1.771 -1.236
H -1.679 -1.127 -2.360
H 0.569 1.221 1.531
H 0.577 2.333 -1.252
H 2.797 -1.137 3.299
Cl -3.971 2.135 0.388
H 2.742 -2.243 1.918
H -1.384 3.219 -0.022
H 1.573 -2.412 3.215
H 0.509 -0.811 -3.279
H -0.319 -2.190 1.455
C 0.214 -1.362 0.979
C -2.713 0.308 -1.151
C 1.249 0.575 2.069
C 1.207 -0.750 1.913
H -0.513 -0.633 0.630
C 2.135 -1.683 2.630

Bonds of each atom but hydrogen, with their lengths:
S1: S4 2.025, C8 1.830
C2: C9 1.390, C11 1.388, H18 1.081
S4: S1 2.025, C22 1.835
C6: C7 1.394, C8 1.494, C11 1.396
C7: C6 1.394, H12 1.081, C23 1.392
C8: S1 1.830, C6 1.494, H10 1.092, H20 1.087
C9: C2 1.390, Cl16 1.731, C23 1.388
C11: C2 1.388, C6 1.396, H14 1.082
Cl16: C9 1.731
C22: S4 1.835, H21 1.094, C25 1.494, H26 1.087
C23: H3 1.079, C7 1.392, C9 1.388
C24: H5 1.082, H13 1.081, C25 1.335
C25: C22 1.494, C24 1.335, C27 1.499
C27: H15 1.088, H17 1.090, H19 1.091, C25 1.499

Double bond: C24=C25
Aromatic bonds: C2:C9, C2:C11, C6:C7, C6:C11, C7:C23, C9:C23

SMILES: C=C(C)CSSCc1ccc(Cl)cc1

Atoms in the order of the SMILES: C24, C25, C27, C22, S4, S1, C8, C6, C11, C2, C9, Cl16, C23, C7

14
C5H7NO
C -0.683 -0.709 1.178
O -2.246 1.257 -2.098
N -0.463 1.749 -0.615
C 1.151 -1.335 -0.389
H 0.983 -2.384 -0.195
C 0.419 -0.395 0.212
C -1.339 1.436 -1.379
H 1.937 -1.075 -1.085
H -0.490 -0.242 2.145
H 1.529 1.171 -0.736
H -1.639 -0.322 0.822
C 0.686 1.059 -0.056
H -0.781 -1.782 1.323
H 0.937 1.572 0.872

Bonds of each atom but hydrogen, with their lengths:
C1: C6 1.499, H9 1.091, H11 1.091, H13 1.087
O2: C7 1.171
N3: C7 1.204, C12 1.452
C4: H5 1.080, C6 1.334, H8 1.082
C6: C1 1.499, C4 1.334, C12 1.502
C7: O2 1.171, N3 1.204
C12: N3 1.452, C6 1.502, H10 1.089, H14 1.090

Double bonds: O2=C7, N3=C7, C4=C6

SMILES: C=C(C)CN=C=O

Atoms in the order of the SMILES: C4, C6, C1, C12, N3, C7, O2

27
C11H16
C 1.274 0.107 -0.847
H -1.618 2.219 0.356
C 2.151 -0.085 -3.600
H -2.919 1.043 0.160
H -1.950 -1.051 3.144
C -1.540 0.561 1.751
C 2.023 -0.918 -1.249
H -3.158 0.240 3.162
H -2.962 2.184 1.505
H 0.962 -1.818 1.188
H 3.623 -1.199 -2.629
C 1.832 0.779 -4.379
C 0.750 0.299 0.523
H 1.007 0.869 -1.572
C 2.533 -1.127 -2.651
H 2.317 -1.683 -0.539
C -0.599 -0.256 0.905
H -0.931 1.115 2.474
H -1.076 -0.863 0.143
C -2.496 -0.343 2.521
C -2.303 1.564 0.895
H 1.558 1.536 -5.070
H 0.963 1.272 0.953
H 2.178 -2.090 -3.025
H 0.850 -0.610 2.544
H -3.118 -0.913 1.828
C 0.649 -0.835 1.507

Bonds of each atom but hydrogen, with their lengths:
C1: C7 1.332, C13 1.479, H14 1.085
C3: C12 1.206, C15 1.460
C6: C17 1.506, H18 1.096, C20 1.524, C21 1.523
C7: C1 1.332, C15 1.506, H16 1.084
C12: C3 1.206, H22 1.061
C13: C1 1.479, C17 1.508, H23 1.085, C27 1.505
C15: C3 1.460, C7 1.506, H11 1.093, H24 1.092
C17: C6 1.506, C13 1.508, H19 1.085, C27 1.502
C20: H5 1.090, C6 1.524, H8 1.090, H26 1.092
C21: H2 1.090, H4 1.091, C6 1.523, H9 1.091
C27: H10 1.080, C13 1.505, C17 1.502, H25 1.080

Double bond: C1=C7
Triple bond: C3#C12

SMILES: C#CC/C=C/[C@@H]1C[C@H]1C(C)C

Atoms in the order of the SMILES: C12, C3, C15, C7, C1, C13, C27, C17, C6, C20, C21